# Bond strengths (computed, isolated molecules, 298.15 K, machine-learned potential, ±2 kJ/mol)

## C=COC(C#N)C=CC#N

bond,radicals formed,bond dissociation enthalpy (kJ/mol)
C-O,C=C[O] + N#C[CH]C=CC#N,167
C-H,C=CO[C](C#N)C=CC#N + [H],311
C-C,C=CO[CH]C#N + [CH]=CC#N,381
C-C,C=CO[CH]C=CC#N + [C]#N,386
C-O,[CH]=C + N#CC=CC([O])C#N,434
C-H,C=COC(C#N)C=[C]C#N + [H],452
C-H,C=[C]OC(C#N)C=CC#N + [H],466
C-H,[CH]=COC(C#N)C=CC#N + [H],472
C-H,C=COC([C]=CC#N)C#N + [H],476
C-C,[CH]=CC(C#N)OC=C + [C]#N,548

## CCC1CN1CCl

bond,radicals formed,bond dissociation enthalpy (kJ/mol)
C-N,CCC1C[N]1 + [CH2]Cl,339
C-Cl,[CH2]N1CC1CC + [Cl],346
C-C,[CH3] + [CH2]C1CN1CCl,369
C-H,CCC1CN1[CH]Cl + [H],401
C-C,[CH2]C + ClCN1[CH]C1,404
C-H,C[CH]C1CN1CCl + [H],409
C-H,[CH2]CC1CN1CCl + [H],426
C-H,CCC1[CH]N1CCl + [H],440
C-H,CC[C]1CN1CCl + [H],442

## CC(=O)NCP(C)(C)=O

bond,radicals formed,bond dissociation enthalpy (kJ/mol)
C-P,[CH2]NC(C)=O + C[P](C)=O,329
C-P,CC(=O)NC[P](C)=O + [CH3],364
C-H,CC(=O)N[CH]P(C)(C)=O + [H],370
C-C,[CH3] + CP(C)(=O)CN[C]=O,374
C-N,CC([NH])=O + [CH2]P(C)(C)=O,400
C-N,C[C]=O + CP(C)(=O)C[NH],404
C-H,[CH2]C(=O)NCP(C)(C)=O + [H],412
C-H,[CH2]P(C)(=O)CNC(C)=O + [H],430
N-H,CC(=O)[N]CP(C)(C)=O + [H],444

## CCC=NCC(=O)OC

bond,radicals formed,bond dissociation enthalpy (kJ/mol)
C-N,CCC=[N] + [CH2]C(=O)OC,289
C-C,[CH3] + [CH2]C=NCC(=O)OC,332
C-C,[CH2]N=CCC + CO[C]=O,336
C-H,CCC=N[CH]C(=O)OC + [H],354
C-O,CCC=NCC([O])=O + [CH3],367
C-H,C[CH]C=NCC(=O)OC + [H],367
C-C,[CH2]C + [CH]=NCC(=O)OC,380
C-H,CC[C]=NCC(=O)OC + [H],406
C-H,[CH2]OC(=O)CN=CCC + [H],416
C-O,CCC=NC[C]=O + C[O],418
C-H,[CH2]CC=NCC(=O)OC + [H],426